**Conformers (calculated, gas phase, atoms numbered as in the SMILES, hydrogens last, ±0.1 kcal/mol)**

CS/C(O)=C\C(=O)CC1CC1:

{"conformer": "1", "shape": "C1-S2-C3-O4 140°; S2-C3-O4-H15 -18°; C3-C5-C6-O7 -5°; C5-C6-C8-C9 -70°; C6-C8-C9-C10 -147°", "energy_above_the_lowest_kcal_per_mol": 0.00}
{"conformer": "2", "shape": "C1-S2-C3-O4 135°; S2-C3-O4-H15 -17°; C3-C5-C6-O7 0°; C5-C6-C8-C9 -176°; C6-C8-C9-C10 88°", "energy_above_the_lowest_kcal_per_mol": 0.07}
{"conformer": "3", "shape": "C1-S2-C3-O4 -141°; S2-C3-O4-H15 18°; C3-C5-C6-O7 7°; C5-C6-C8-C9 91°; C6-C8-C9-C10 -83°", "energy_above_the_lowest_kcal_per_mol": 0.32}
{"conformer": "4", "shape": "C1-S2-C3-O4 0°; S2-C3-O4-H15 -180°; C3-C5-C6-O7 -177°; C5-C6-C8-C9 176°; C6-C8-C9-C10 -87°", "energy_above_the_lowest_kcal_per_mol": 1.06}

CS/C(O)=C/C(=O)C[C@@H]1CO1:

{"conformer": "1", "shape": "C1-S2-C3-O4 -2°; S2-C3-O4-H15 -180°; C3-C5-C6-O7 0°; C5-C6-C8-C9 -49°; C6-C8-C9-C10 150°; hydrogen bond O4-H···O7 1.54 Å", "energy_above_the_lowest_kcal_per_mol": 0.00}
{"conformer": "2", "shape": "C1-S2-C3-O4 -3°; S2-C3-O4-H15 -180°; C3-C5-C6-O7 0°; C5-C6-C8-C9 -74°; C6-C8-C9-C10 148°; hydrogen bond O4-H···O7 1.55 Å", "energy_above_the_lowest_kcal_per_mol": 0.17}
{"conformer": "3", "shape": "C1-S2-C3-O4 -2°; S2-C3-O4-H15 180°; C3-C5-C6-O7 0°; C5-C6-C8-C9 -119°; C6-C8-C9-C10 150°; hydrogen bond O4-H···O7 1.52 Å", "energy_above_the_lowest_kcal_per_mol": 0.22}
{"conformer": "4", "shape": "C1-S2-C3-O4 -1°; S2-C3-O4-H15 180°; C3-C5-C6-O7 0°; C5-C6-C8-C9 -132°; C6-C8-C9-C10 150°; hydrogen bond O4-H···O7 1.52 Å", "energy_above_the_lowest_kcal_per_mol": 0.26}
{"conformer": "5", "shape": "C1-S2-C3-O4 0°; S2-C3-O4-H15 -180°; C3-C5-C6-O7 0°; C5-C6-C8-C9 -179°; C6-C8-C9-C10 -93°; hydrogen bond O4-H···O7 1.56 Å", "energy_above_the_lowest_kcal_per_mol": 0.38}

CS/C(O)=C/C(=O)CCc1ccccc1:

{"conformer": "1", "shape": "C1-S2-C3-O4 3°; S2-C3-O4-H19 179°; C3-C5-C6-O7 -1°; C5-C6-C8-C9 -110°; C6-C8-C9-C10 61°; hydrogen bond O4-H···O7 1.51 Å", "energy_above_the_lowest_kcal_per_mol": 0.00}
{"conformer": "2", "shape": "C1-S2-C3-O4 -2°; S2-C3-O4-H19 -180°; C3-C5-C6-O7 0°; C5-C6-C8-C9 -131°; C6-C8-C9-C10 67°; hydrogen bond O4-H···O7 1.51 Å", "energy_above_the_lowest_kcal_per_mol": 0.02}
{"conformer": "3", "shape": "C1-S2-C3-O4 0°; S2-C3-O4-H19 -180°; C3-C5-C6-O7 0°; C5-C6-C8-C9 -179°; C6-C8-C9-C10 -180°; hydrogen bond O4-H···O7 1.56 Å", "energy_above_the_lowest_kcal_per_mol": 0.73}
{"conformer": "4", "shape": "C1-S2-C3-O4 1°; S2-C3-O4-H19 -180°; C3-C5-C6-O7 0°; C5-C6-C8-C9 111°; C6-C8-C9-C10 177°; hydrogen bond O4-H···O7 1.51 Å", "energy_above_the_lowest_kcal_per_mol": 0.82}
{"conformer": "5", "shape": "C1-S2-C3-O4 -3°; S2-C3-O4-H19 -179°; C3-C5-C6-O7 2°; C5-C6-C8-C9 63°; C6-C8-C9-C10 58°; hydrogen bond O4-H···O7 1.54 Å", "energy_above_the_lowest_kcal_per_mol": 1.26}

CS/C(O)=C/C(=O)CO:

{"conformer": "1", "shape": "C1-S2-C3-O4 1°; S2-C3-O4-H13 180°; C3-C5-C6-O7 0°; C5-C6-C8-O9 -180°; C6-C8-O9-H17 0°; hydrogen bond O4-H···O7 1.60 Å; hydrogen bond O9-H···O7 1.99 Å", "energy_above_the_lowest_kcal_per_mol": 0.00}
{"conformer": "2", "shape": "C1-S2-C3-O4 0°; S2-C3-O4-H13 179°; C3-C5-C6-O7 0°; C5-C6-C8-O9 10°; C6-C8-O9-H17 74°; hydrogen bond O4-H···O7 1.53 Å", "energy_above_the_lowest_kcal_per_mol": 2.60}
{"conformer": "3", "shape": "C1-S2-C3-O4 0°; S2-C3-O4-H13 180°; C3-C5-C6-O7 0°; C5-C6-C8-O9 0°; C6-C8-O9-H17 179°; hydrogen bond O4-H···O7 1.53 Å", "energy_above_the_lowest_kcal_per_mol": 2.88}

CS/C(O)=C\C(=O)CO:

{"conformer": "1", "shape": "C1-S2-C3-O4 138°; S2-C3-O4-H13 -17°; C3-C5-C6-O7 -1°; C5-C6-C8-O9 179°; C6-C8-O9-H17 -2°; hydrogen bond O9-H···O7 1.98 Å", "energy_above_the_lowest_kcal_per_mol": 0.00}
{"conformer": "2", "shape": "C1-S2-C3-O4 -4°; S2-C3-O4-H13 180°; C3-C5-C6-O7 -179°; C5-C6-C8-O9 -179°; C6-C8-O9-H17 -1°; hydrogen bond O9-H···O7 1.95 Å", "energy_above_the_lowest_kcal_per_mol": 0.77}
{"conformer": "3", "shape": "C1-S2-C3-O4 -64°; S2-C3-O4-H13 -18°; C3-C5-C6-O7 -178°; C5-C6-C8-O9 -177°; C6-C8-O9-H17 -2°; hydrogen bond O9-H···O7 1.95 Å", "energy_above_the_lowest_kcal_per_mol": 2.55}

CS/C(O)=C\C(=O)COC(C)=O:

{"conformer": "1", "shape": "C1-S2-C3-O4 144°; S2-C3-O4-H16 -18°; C3-C5-C6-O7 -13°; C5-C6-C8-O9 -176°; C6-C8-O9-C10 69°", "energy_above_the_lowest_kcal_per_mol": 0.00}
{"conformer": "2", "shape": "C1-S2-C3-O4 -146°; S2-C3-O4-H16 18°; C3-C5-C6-O7 18°; C5-C6-C8-O9 25°; C6-C8-O9-C10 67°", "energy_above_the_lowest_kcal_per_mol": 0.19}
{"conformer": "3", "shape": "C1-S2-C3-O4 138°; S2-C3-O4-H16 -17°; C3-C5-C6-O7 -2°; C5-C6-C8-O9 178°; C6-C8-O9-C10 -75°", "energy_above_the_lowest_kcal_per_mol": 1.00}
{"conformer": "4", "shape": "C1-S2-C3-O4 11°; S2-C3-O4-H16 -179°; C3-C5-C6-O7 179°; C5-C6-C8-O9 -179°; C6-C8-O9-C10 -75°", "energy_above_the_lowest_kcal_per_mol": 2.07}
{"conformer": "5", "shape": "C1-S2-C3-O4 -74°; S2-C3-O4-H16 -15°; C3-C5-C6-O7 -180°; C5-C6-C8-O9 -175°; C6-C8-O9-C10 74°", "energy_above_the_lowest_kcal_per_mol": 3.18}